**Geometry of CCOC(=O)[C@H](N)S(C)(=O)=O, C5H11NO4S (calculated, isolated molecules, Å, at the energy minimum)**

Rotational constants (GHz): 1.649, 0.679, 0.627

22
CCOC(=O)[C@H](N)S(C)(=O)=O
C 0.8910 0.2810 -0.1813
C -0.5651 -0.2399 -2.8368
H 1.1516 -1.8316 2.3905
H -0.6285 -0.0418 -3.9059
C 0.8842 -0.3757 -2.4369
O 0.9910 -0.7259 -1.0374
H 1.3712 -1.1984 -2.9510
S -0.8885 -0.0933 1.8108
H -2.2872 1.6837 2.2531
H -1.0359 0.5821 -2.3033
N 1.3593 -1.5179 1.4505
C -1.2457 1.6283 1.9440
C 0.8563 -0.1929 1.2558
H -0.6009 2.0626 2.7024
H -1.0954 2.0987 0.9774
H 0.9351 -2.1579 0.7923
O -0.9000 -0.6633 3.1291
H 1.4396 0.5433 -2.6060
H -1.1090 -1.1559 -2.6171
H 1.3976 0.5283 1.8676
O 0.7895 1.4469 -0.4767
O -1.7102 -0.6605 0.7790